Computed conformers (isolated molecules, atoms numbered as in the SMILES, hydrogens last, from a machine-learned potential, ±0.4 kJ/mol):

**C=C(C)[C@H]1CCC=C[C@@H]1NC(C)=O**

conformer	shape	energy above the lowest (kJ/mol)
1	C1-C2-C4-C5 123°; C8-C9-N10-C11 137°; C9-N10-C11-C12 172°	0.0
2	C1-C2-C4-C5 -103°; C8-C9-N10-C11 112°; C9-N10-C11-C12 180°	6.1
3	C1-C2-C4-C5 -103°; C8-C9-N10-C11 156°; C9-N10-C11-C12 -179°	7.0
4	C1-C2-C4-C5 13°; C8-C9-N10-C11 154°; C9-N10-C11-C12 -178°	10.6
5	C1-C2-C4-C5 129°; C8-C9-N10-C11 -65°; C9-N10-C11-C12 -170°	12.1

**C=C(C)[C@H]1CCC=C[C@@H]1[N+](=O)[O-]**

conformer	shape	energy above the lowest (kJ/mol)
1	C1-C2-C4-C5 129°; C8-C9-N10-O11 -62°	0.0
2	C1-C2-C4-C5 -98°; C8-C9-N10-O11 -87°	2.2
3	C1-C2-C4-C5 -101°; C8-C9-N10-O11 70°	4.3
4	C1-C2-C4-C5 99°; C8-C9-N10-O11 -106°	13.2